**Isomers, calculated (isolated molecules, 298.15 K)**

**C7H14ClNO2 (±0.2 kcal/mol)**

| isomer | ΔH relative to the lowest isomer listed (kcal/mol) |
| --- | --- |
| COCC/C(=N/CCCl)OC | 4.7 |
| COCC/C(=N\CCCl)OC | 0.0 |

**C16H23N3O3 (±0.9 kcal/mol)**

| isomer | ΔH relative to the lowest isomer listed (kcal/mol) |
| --- | --- |
| O=C(CO/N=C/c1cnoc1)[C@H]1CCCC[C@@H]2CNCC[C@@H]21 | 106.6 |
| CO[C@]1(N(C)c2cccc3nc[nH]c23)COCC[C@@H]1CCO | 41.9 |
| COc1ccc(C(=O)[C@H]2CCNC[C@@H]2C)c(CC(N)=O)c1N | 7.9 |
| CN(C)[C@H]1C[C@](NC(=O)c2ccccc2)(C(N)=O)CC[C@@H]1O | 0.0 |

**C10H17NO3 (±0.2 kcal/mol)**

| isomer | ΔH relative to the lowest isomer listed (kcal/mol) |
| --- | --- |
| COC(=O)[C@H]1C[C@@H](N(C)C)CCC1=O | 1.3 |
| COC(=O)[C@H]1C[C@H](N(C)C)CCC1=O | 0.0 |

**C15H25F2NO2S2 (±0.9 kcal/mol)**

| isomer | ΔH relative to the lowest isomer listed (kcal/mol) |
| --- | --- |
| CCO[C@]12CSCC[C@H]1CCO[C@@]1(CNC(F)F)CCS[C@@H]12 | 6.2 |
| O=S(=O)(N[C@H]1C[C@H]2CC[C@H]2CC[C@H]1C(F)F)C1CCSCC1 | 3.8 |
| NS(=O)(=O)[C@H]1CC[C@H](CS[C@]23CCCC[C@H]2CC3)[C@H]1C(F)F | 0.0 |

**C12H14N4O2 (±0.3 kcal/mol)**

| isomer | ΔH relative to the lowest isomer listed (kcal/mol) |
| --- | --- |
| O=C(O[C@]12C[C@H]3CC[C@@]31NCN2)c1ccnnc1 | 49.6 |
| O=C(O[C@]12C[C@@H]3CC[C@@]31NCN2)c1ccnnc1 | 0.0 |

**C7H5F3O (±0.2 kcal/mol)**

| isomer | ΔH relative to the lowest isomer listed (kcal/mol) |
| --- | --- |
| C#C[C@H](C=O)/C=C\C(F)(F)F | 3.0 |
| C#C[C@H](C=O)/C=C/C(F)(F)F | 0.0 |

**C10H13N5O6 (±0.3 kcal/mol)**

| isomer | ΔH relative to the lowest isomer listed (kcal/mol) |
| --- | --- |
| COc1n[nH]c(C(=O)N2OC[C@H](C(=O)O/C=N/O)[C@@H]2C)n1 | 6.1 |
| COc1n[nH]c(C(=O)N2OC[C@H](C(=O)O/C=N/O)[C@H]2C)n1 | 4.0 |
| COc1n[nH]c(C(=O)N2OC[C@H](C(=O)O/C=N\O)[C@@H]2C)n1 | 3.2 |
| COc1n[nH]c(C(=O)N2OC[C@H](C(=O)O/C=N\O)[C@H]2C)n1 | 0.0 |

**C11H9N9O2S (±0.3 kcal/mol)**

| isomer | ΔH relative to the lowest isomer listed (kcal/mol) |
| --- | --- |
| O=S(=O)(Nc1cccc(/N=N\c2nn[nH]n2)c1)c1ccnnc1 | 3.3 |
| O=S(=O)(Nc1cccc(/N=N/c2nn[nH]n2)c1)c1ccnnc1 | 0.0 |